Computed enthalpies of isomers (isolated molecules, 298.15 K)

C3H7PS (±1 kJ/mol)

isomer: relative enthalpy (kJ/mol)
CS/C=C/P: 42
C=C[P@@H]CS: 39
CP(C)C=S: 0

C10H11NO (±0.9 kJ/mol)

N#CC/C=C/C=C\C=C/[C@@H]1CO1: 8
N#CC/C=C/C=C/C=C\[C@@H]1CO1: 1
N#CC/C=C/C=C\C=C\[C@@H]1CO1: 0
N#CC\C=C/C=C/C=C/[C@@H]1CO1: 0

C10H9N (±0.9 kJ/mol)

C/C=C\c1ccc(C#N)cc1: 9
C/C=C/c1ccc(C#N)cc1: 0

C7H9NO3 (±2 kJ/mol)

O=C[C@@H](/C=C/[N+](=O)[O-])C1CC1: 369
NC(=O)[C@@H](C=O)/C=C/[C@@H]1CO1: 91
CC(=O)N/C=C\C(C=O)C=O: 0

C12H11F3O2 (±1.1 kJ/mol)

CC(=O)OC/C=C\c1ccc(C(F)(F)F)cc1: 7
CC(=O)OC/C=C/c1ccc(C(F)(F)F)cc1: 0

C9H10O (±0.8 kJ/mol)

CC#CC1=C[C@@H]([C@H]2CO2)C1: 0
CC#CC1=C[C@@H]([C@@H]2CO2)C1: 0

C5H5F3N2O2 (±0.9 kJ/mol)

NC(=O)/N=C\C=C/OC(F)(F)F: 17
NC(=O)/N=C\C=C\OC(F)(F)F: 14
NC(=O)/N=C/C=C\OC(F)(F)F: 4
NC(=O)/N=C/C=C/OC(F)(F)F: 0

C14H20 (±3 kJ/mol)

c1ccc(CCCCCC2CC2)cc1: 70
C[C@@H](CCc1ccccc1)CC1CC1: 64
c1ccc(CCCCC2CCC2)cc1: 61
CC(C)[C@@H](c1ccccc1)C1CCC1: 51
C=CCCCCCCc1ccccc1: 46
C=CC[C@@H](c1ccccc1)C(C)(C)C: 34
CC(C)C/C=C/CCc1ccccc1: 24
Cc1cccc(/C=C/CC(C)(C)C)c1: 0